Relaxed molecules: calculated positions (Å); atoms in the order of the SMILES, hydrogens last

27
C9H13O4P
C 0.756 2.618 0.568
C -0.509 1.971 1.130
C -1.749 2.497 0.410
C -0.433 0.464 1.060
C -0.499 -0.313 2.214
C -0.434 -1.702 2.147
C -0.294 -2.340 0.922
C -0.228 -1.557 -0.221
O -0.132 -2.223 -1.446
P 1.062 -1.924 -2.431
O 1.218 -0.560 -2.915
O 0.794 -3.003 -3.546
O 2.296 -2.501 -1.636
C -0.301 -0.175 -0.175
H 0.702 3.703 0.664
H 0.875 2.380 -0.489
H 1.644 2.270 1.093
H -0.589 2.240 2.187
H -2.658 2.054 0.817
H -1.818 3.580 0.509
H -1.705 2.259 -0.653
H -0.604 0.173 3.175
H -0.487 -2.290 3.051
H -0.234 -3.414 0.838
H 0.470 -2.589 -4.350
H 3.095 -2.002 -1.826
H -0.242 0.385 -1.096

Bonds of each atom but hydrogen, with their lengths:
C1: C2 1.528, H15 1.091, H16 1.090, H17 1.089
C2: C1 1.528, C3 1.527, C4 1.511, H18 1.094
C3: C2 1.527, H19 1.090, H20 1.090, H21 1.090
C4: C2 1.511, C5 1.393, C14 1.397
C5: C4 1.393, C6 1.392, H22 1.082
C6: C5 1.392, C7 1.388, H23 1.080
C7: C6 1.388, C8 1.387, H24 1.079
C8: C7 1.387, O9 1.398, C14 1.385
O9: C8 1.398, P10 1.576
P10: O9 1.576, O11 1.456, O12 1.575, O13 1.577
O11: P10 1.456
O12: P10 1.575, H25 0.961
O13: P10 1.577, H26 0.961
C14: C4 1.397, C8 1.385, H27 1.080

Double bond: P10=O11
Aromatic bonds: C4:C5, C4:C14, C5:C6, C6:C7, C7:C8, C8:C14

SMILES: CC(C)c1cccc(OP(=O)(O)O)c1


21
C7H11NO2
C 2.778 0.450 0.675
C 1.751 0.100 1.448
C 0.864 -1.079 1.191
C -0.560 -0.667 0.807
C -0.631 0.084 -0.517
C -2.026 0.464 -0.892
C -2.397 1.725 -1.093
N -0.077 -0.820 -1.596
O -0.637 -1.892 -1.763
O 0.896 -0.429 -2.220
H 3.381 1.318 0.899
H 3.036 -0.125 -0.204
H 1.509 0.707 2.315
H 1.297 -1.701 0.405
H 0.807 -1.699 2.086
H -0.978 -0.004 1.566
H -1.203 -1.544 0.742
H 0.031 0.946 -0.523
H -2.736 -0.351 -0.974
H -3.419 1.975 -1.335
H -1.688 2.539 -1.019

Bonds of each atom but hydrogen, with their lengths:
C1: C2 1.332, H11 1.080, H12 1.082
C2: C1 1.332, C3 1.498, H13 1.086
C3: C2 1.498, C4 1.531, H14 1.092, H15 1.090
C4: C3 1.531, C5 1.524, H16 1.091, H17 1.089
C5: C4 1.524, C6 1.494, N8 1.513, H18 1.087
C6: C5 1.494, C7 1.330, H19 1.084
C7: C6 1.330, H20 1.080, H21 1.082
N8: C5 1.513, O9 1.221, O10 1.220
O9: N8 1.221
O10: N8 1.220

Double bonds: C1=C2, C6=C7, N8=O9

SMILES: C=CCC[C@H](C=C)[N+](=O)[O-]